Calculated electron affinities of radicals (gas phase, 298.15 K, ±2 kJ/mol):

{"radical": "[N-]=[N+]=CC(=O)[CH]Oc1ccccc1", "anion": "[N-]=[N+]=CC(=O)[CH-]Oc1ccccc1", "electron_affinity_kj_per_mol": 200}